Proton affinities (calculated, isolated molecules, 298.15 K, ±0.5 kcal/mol):

CC(C)(C)C12CCOC1NCNC2CN

ion formed,atom,proton affinity (kcal/mol)
CC(C)(C)C12CCOC1NC[NH2+]C2CN,N,240.0
CC(C)(C)C12CCOC1[NH2+]CNC2CN,N,234.3
CC(C)(C)C12CCOC1NCNC2C[NH3+],N,233.7

OB(O)C1CCNC1

ion formed,atom,proton affinity (kcal/mol)
OB(O)C1CC[NH2+]C1,N,229.2

C=C(C)CC(=O)OO

ion formed,atom,proton affinity (kcal/mol)
C=C(C)CC(=[OH+])OO,O,192.2

O=C(O)C1CCN(Cl)CC1

ion formed,atom,proton affinity (kcal/mol)
O=C(O)C1CC[NH+](Cl)CC1,N,215.3
OC(=[OH+])C1CCN(Cl)CC1,O,190.6

ClC1CC(Cl)S1

ion formed,atom,proton affinity (kcal/mol)
ClC1CC(Cl)[SH+]1,S,184.7

CCC(N)C(=O)OCOC(C)=O

ion formed,atom,proton affinity (kcal/mol)
CCC([NH3+])C(=O)OCOC(C)=O,N,224.8
CCC(N)C(=[OH+])OCOC(C)=O,O,213.4
CCC(N)C(=O)OCOC(C)=[OH+],O,205.8

CC(=O)NC1CCC(C2CC2)C1

ion formed,atom,proton affinity (kcal/mol)
CC(=[OH+])NC1CCC(C2CC2)C1,O,218.4

CC(C)(C)CC(O)C(O)Oc1ccccc1

ion formed,atom,proton affinity (kcal/mol)
CC(C)(C)CC(O)C(O)[OH+]c1ccccc1,O,199.2
CC(C)(C)CC([OH2+])C(O)Oc1ccccc1,O,198.5
CC(C)(C)CC(O)C([OH2+])Oc1ccccc1,O,197.3

COC(=O)CC(C)(C)F

ion formed,atom,proton affinity (kcal/mol)
COC(=[OH+])CC(C)(C)F,O,204.5
C[OH+]C(=O)CC(C)(C)F,O,187.4

C=C(C)CC(C)O

ion formed,atom,proton affinity (kcal/mol)
C=C(C)CC(C)[OH2+],O,197.2

CC(=O)NC1CCC(=O)C(C(F)(F)F)C1

ion formed,atom,proton affinity (kcal/mol)
CC(=[OH+])NC1CCC(=O)C(C(F)(F)F)C1,O,209.6